Bond strengths (computed, isolated molecules, 298.15 K, some bonds left out, ±0.6 kcal/mol)

CC(=O)c1cccc(NCCc2ccccc2)c1:

| bond | radicals formed | bond dissociation enthalpy (kcal/mol) |
| --- | --- | --- |
| C-C | [CH3] + O=[C]c1cccc(NCCc2ccccc2)c1 | 84.9 |
| C-C | C[C]=O + [c]1cccc(NCCc2ccccc2)c1 | 98.3 |
| C-N | CC(=O)c1c[c]ccc1 + [NH]CCc1ccccc1 | 102.8 |
| C-N | CC(=O)c1cccc([NH])c1 + [CH2]Cc1ccccc1 | 76.3 |
| C-C | [CH2]Nc1cccc(C(C)=O)c1 + [CH2]c1ccccc1 | 70.6 |
| C-C | [CH2]CNc1cccc(C(C)=O)c1 + [c]1ccccc1 | 104.7 |
| C-H | [CH2]C(=O)c1cccc(NCCc2ccccc2)c1 + [H] | 96.5 |
| C-H | CC(=O)c1[c]ccc(NCCc2ccccc2)c1 + [H] | 112.9 |
| C-H | CC(=O)c1c[c]cc(NCCc2ccccc2)c1 + [H] | 112.5 |
| C-H | CC(=O)c1cc[c]c(NCCc2ccccc2)c1 + [H] | 112.6 |
| N-H | CC(=O)c1cccc([N]CCc2ccccc2)c1 + [H] | 90.6 |
| C-H | CC(=O)c1cccc(N[CH]Cc2ccccc2)c1 + [H] | 91.7 |
| C-H | CC(=O)c1cccc(NC[CH]c2ccccc2)c1 + [H] | 90.8 |
| C-H | CC(=O)c1cccc(NCCc2[c]cccc2)c1 + [H] | 112.4 |
| C-H | CC(=O)c1cccc(NCCc2c[c]ccc2)c1 + [H] | 112.5 |
| C-H | CC(=O)c1cccc(NCCc2cc[c]cc2)c1 + [H] | 112.9 |
| C-H | CC(=O)c1[c]c(NCCc2ccccc2)ccc1 + [H] | 112.1 |

CCc1cccc(C(=O)OCC2CC2)c1:

| bond | radicals formed | bond dissociation enthalpy (kcal/mol) |
| --- | --- | --- |
| C-C | [CH3] + [CH2]c1cccc(C(=O)OCC2CC2)c1 | 77.9 |
| C-C | [CH2]C + O=C(OCC1CC1)c1c[c]ccc1 | 102.6 |
| C-C | CCc1c[c]ccc1 + O=[C]OCC1CC1 | 107.3 |
| C-O | CCc1cccc([C]=O)c1 + [O]CC1CC1 | 100.0 |
| C-O | CCc1cccc(C([O])=O)c1 + [CH2]C1CC1 | 86.8 |
| C-C | [CH2]OC(=O)c1cccc(CC)c1 + [CH]1CC1 | 98.6 |
| C-H | [CH2]Cc1cccc(C(=O)OCC2CC2)c1 + [H] | 101.9 |
| C-H | C[CH]c1cccc(C(=O)OCC2CC2)c1 + [H] | 87.7 |
| C-H | CCc1[c]ccc(C(=O)OCC2CC2)c1 + [H] | 112.6 |
| C-H | CCc1c[c]cc(C(=O)OCC2CC2)c1 + [H] | 112.7 |
| C-H | CCc1cc[c]c(C(=O)OCC2CC2)c1 + [H] | 113.9 |
| C-H | CCc1cccc(C(=O)O[CH]C2CC2)c1 + [H] | 95.8 |
| C-H | CCc1cccc(C(=O)OC[C]2CC2)c1 + [H] | 107.3 |
| C-H | CCc1cccc(C(=O)OCC2[CH]C2)c1 + [H] | 109.0 |
| C-H | CCc1[c]c(C(=O)OCC2CC2)ccc1 + [H] | 113.5 |

CC(=O)C(N)C(=O)OCCc1ccccc1:

| bond | radicals formed | bond dissociation enthalpy (kcal/mol) |
| --- | --- | --- |
| C-C | [CH3] + NC([C]=O)C(=O)OCCc1ccccc1 | 86.5 |
| C-C | C[C]=O + N[CH]C(=O)OCCc1ccccc1 | 64.0 |
| C-N | CC(=O)[CH]C(=O)OCCc1ccccc1 + [NH2] | 80.1 |
| C-O | CC(=O)C(N)[C]=O + [O]CCc1ccccc1 | 101.8 |
| C-C | [CH2]OC(=O)C(N)C(C)=O + [CH2]c1ccccc1 | 79.5 |
| C-C | [CH2]COC(=O)C(N)C(C)=O + [c]1ccccc1 | 104.9 |
| C-H | [CH2]C(=O)C(N)C(=O)OCCc1ccccc1 + [H] | 96.4 |
| C-H | CC(=O)[C](N)C(=O)OCCc1ccccc1 + [H] | 71.5 |
| N-H | CC(=O)C([NH])C(=O)OCCc1ccccc1 + [H] | 101.8 |
| C-H | CC(=O)C(N)C(=O)O[CH]Cc1ccccc1 + [H] | 98.3 |
| C-H | CC(=O)C(N)C(=O)OC[CH]c1ccccc1 + [H] | 89.7 |
| C-H | CC(=O)C(N)C(=O)OCCc1[c]cccc1 + [H] | 113.0 |
| C-H | CC(=O)C(N)C(=O)OCCc1c[c]ccc1 + [H] | 112.7 |
| C-H | CC(=O)C(N)C(=O)OCCc1cc[c]cc1 + [H] | 113.0 |